**Bond dissociation enthalpies of C=CC=C(C(=O)CC(=O)O)C(C)C, computed (gas phase, 298.15 K, ±0.6 kcal/mol)**

bond	radicals formed	bond dissociation enthalpy (kcal/mol)
C-C	[CH]=C + [CH]=C(C(=O)CC(=O)O)C(C)C	113.0
C-H	[CH]=CC=C(C(=O)CC(=O)O)C(C)C + [H]	111.9
O-H	C=CC=C(C(=O)CC([O])=O)C(C)C + [H]	109.5
C-O	C=CC=C(C(=O)C[C]=O)C(C)C + [OH]	108.7
C-H	[CH2]C(C)C(=CC=C)C(=O)CC(=O)O + [H]	101.8
C-C	C=CC=[C]C(=O)CC(=O)O + C[CH]C	98.1
C-H	C=[C]C=C(C(=O)CC(=O)O)C(C)C + [H]	97.4
C-H	C=C[C]=C(C(=O)CC(=O)O)C(C)C + [H]	97.3
C-C	C=CC=[C]C(C)C + O=[C]CC(=O)O	93.5
C-H	C=CC=C(C(=O)[CH]C(=O)O)C(C)C + [H]	92.0
C-C	[CH2]C(=O)C(=CC=C)C(C)C + O=[C]O	85.0
C-H	C=CC=C([C](C)C)C(=O)CC(=O)O + [H]	81.0
C-C	C=CC=C([C]=O)C(C)C + [CH2]C(=O)O	75.6
C-C	C=CC=C([CH]C)C(=O)CC(=O)O + [CH3]	72.9